Heats of reaction (computed, gas phase, 298.15 K, from a machine-learned potential, ±0.03 eV)

reaction	type	ΔH (eV)	Gibbs energy of reaction (eV)
NCc1cc(C(N)=O)ccn1 + ClCl (chlorine) → NC(=O)c1ccnc(C(N)Cl)c1 + Cl (hydrogen chloride)	chlorination of a saturated carbon	-1.490	-1.444
NCc1cc(C(N)=O)ccn1 + O[N+](=O)[O-] (nitric acid) → NCc1nccc(C(N)=O)c1[N+](=O)[O-] + O (water)	nitration of the aromatic ring with nitric acid	-0.995	-0.918
NCc1cc(C(N)=O)ccn1 + ClCl (chlorine) → NCc1cc(C(N)=O)c(Cl)cn1 + Cl (hydrogen chloride)	chlorination of the aromatic ring	-1.138	-1.108
NCc1cc(C(N)=O)ccn1 + O (water) → N (ammonia) + NCc1cc(C(=O)O)ccn1	hydrolysis of the C(=O)-N bond	0.038	0.047